## Enthalpies of isomers, calculated (gas phase, 298.15 K, ±0.009 eV)

### C7H11NO

isomer: ΔH relative to the lowest isomer listed (eV)
- C=C(C)C/C=C/C(N)=O: 0.000
- C=C(C)C/C=C\C(N)=O: 0.051

### C8H15NO2

- C[C@H]1CC[C@@](N)(C(=O)O)[C@@H]1C: 0.000
- C[C@H]1CC[C@](N)(C(=O)O)[C@@H]1C: 0.010
- C[C@H]1CC[C@](N)(C(=O)O)[C@H]1C: 0.069
- C[C@H]1CC[C@@](N)(C(=O)O)[C@H]1C: 0.098